Binding of pairs of molecules (computed, gas phase, best geometry found, against the relaxed molecules far apart, from a machine-learned potential, ±0.1 kcal/mol):

| pair | interaction energy (kcal/mol) | closest contact |
| --- | --- | --- |
| C=CC[C@@H]1CO1 with acetamide, CC(N)=O | -7.6 | O···H 1.96 Å |
| NCCCBr with uracil, O=c1cc[nH]c(=O)[nH]1 | -12.3 | N···H 1.96 Å |
| C/C=C/[C@@H]1CO1 with methylamine, CN | -4.5 | O···H 2.27 Å |
| OB(O)N1CC1 with acetone, CC(C)=O | -6.7 | H···O 1.85 Å |

23
C=CC[C@@H]1CO1 and CC(N)=O, interaction energy -7.6 kcal/mol
C -2.916 0.613 -1.739
C -2.431 -0.610 -1.531
C -1.566 -0.974 -0.363
C -0.149 -1.212 -0.800
C 0.352 -2.541 -1.138
O 0.681 -1.940 0.123
H -2.713 1.417 -1.043
H -3.520 0.840 -2.606
H -2.638 -1.394 -2.252
H -1.933 -1.878 0.127
H -1.560 -0.162 0.365
H 0.346 -0.352 -1.234
H -0.314 -3.392 -1.063
H 1.184 -2.647 -1.821
C 2.007 2.613 2.040
C 1.453 1.428 1.285
N 2.165 0.280 1.381
O 0.422 1.509 0.637
H 1.893 3.501 1.426
H 1.417 2.750 2.945
H 3.052 2.488 2.317
H 2.971 0.230 1.972
H 1.797 -0.568 0.972

25
NCCCBr and O=c1cc[nH]c(=O)[nH]1, interaction energy -12.3 kcal/mol
N 1.111 1.240 0.914
C 0.820 0.711 2.247
C 1.873 -0.302 2.668
C 2.117 -1.410 1.668
Br 0.515 -2.482 1.359
H 2.011 1.705 0.910
H 0.419 1.936 0.648
H -0.155 0.226 2.205
H 0.763 1.489 3.013
H 1.600 -0.727 3.634
H 2.832 0.211 2.804
H 2.865 -2.113 2.017
H 2.395 -1.024 0.694
O -3.601 -0.068 -3.798
C -2.669 -0.071 -3.020
C -1.766 -1.179 -2.766
C -0.772 -1.031 -1.871
N -0.571 0.136 -1.184
C -1.378 1.234 -1.337
O -1.223 2.268 -0.710
N -2.384 1.069 -2.260
H -1.920 -2.100 -3.301
H -0.080 -1.825 -1.633
H 0.187 0.245 -0.506
H -2.992 1.862 -2.392

21
C/C=C/[C@@H]1CO1 and CN, interaction energy -4.5 kcal/mol
C 2.329 1.370 1.905
C 1.583 0.458 0.986
C 0.488 -0.221 1.326
C -0.241 -1.117 0.401
C 0.302 -2.420 -0.000
O 0.336 -1.304 -0.896
H 1.875 1.396 2.894
H 2.350 2.386 1.509
H 3.366 1.049 2.011
H 1.955 0.347 -0.026
H 0.069 -0.126 2.322
H -1.320 -1.006 0.371
H 1.270 -2.715 0.384
H -0.372 -3.215 -0.291
C -1.886 1.255 -1.643
N -2.328 -0.122 -1.855
H -1.215 1.285 -0.787
H -1.361 1.701 -2.493
H -2.746 1.880 -1.410
H -1.524 -0.706 -2.044
H -2.931 -0.173 -2.664